# Electron affinities of radicals, calculated (gas phase, 298.15 K, ±2 kJ/mol)

radical: anion, electron affinity (kJ/mol)
- C[C]1CC(S)CCC1=O: C[C-]1CC(S)CCC1=O, 169.4
- CC1CC([S])CCC1=O: CC1CC([S-])CCC1=O, 242.9
- CC1CC(S)C[CH]C1=O: CC1CC(S)C[CH-]C1=O, 181.1